# Conformers, calculated (gas phase, atoms numbered as in the SMILES, hydrogens last, ±0.4 kJ/mol)

## CS[C@@H]1C[C@H](CO)CCC1=O

{"conformer": "1", "shape": "C1-S2-C3-C4 -166°; C4-C5-C6-O7 171°; C5-C6-O7-H21 177°", "energy_above_the_lowest_kj_per_mol": 0.00}
{"conformer": "2", "shape": "C1-S2-C3-C4 -169°; C4-C5-C6-O7 58°; C5-C6-O7-H21 -165°", "energy_above_the_lowest_kj_per_mol": 1.12}
{"conformer": "3", "shape": "C1-S2-C3-C4 -168°; C4-C5-C6-O7 174°; C5-C6-O7-H21 -67°", "energy_above_the_lowest_kj_per_mol": 1.57}
{"conformer": "4", "shape": "C1-S2-C3-C4 -173°; C4-C5-C6-O7 62°; C5-C6-O7-H21 -178°", "energy_above_the_lowest_kj_per_mol": 1.67}
{"conformer": "5", "shape": "C1-S2-C3-C4 -172°; C4-C5-C6-O7 63°; C5-C6-O7-H21 -73°", "energy_above_the_lowest_kj_per_mol": 2.91}

## CS[C@@H]1C[C@H](Cl)CCC1=O

{"conformer": "1", "shape": "C1-S2-C3-C4 -161°", "energy_above_the_lowest_kj_per_mol": 0.00}
{"conformer": "2", "shape": "C1-S2-C3-C4 -172°", "energy_above_the_lowest_kj_per_mol": 3.44}
{"conformer": "3", "shape": "C1-S2-C3-C4 63°", "energy_above_the_lowest_kj_per_mol": 4.67}
{"conformer": "4", "shape": "C1-S2-C3-C4 -69°", "energy_above_the_lowest_kj_per_mol": 6.46}
{"conformer": "5", "shape": "C1-S2-C3-C4 -169°", "energy_above_the_lowest_kj_per_mol": 12.53}

## CS[C@@H]1C[C@@H](N(C)C)CCC1=O

{"conformer": "1", "shape": "C1-S2-C3-C4 -171°; C4-C5-N6-C7 54°", "energy_above_the_lowest_kj_per_mol": 0.00}
{"conformer": "2", "shape": "C1-S2-C3-C4 -169°; C4-C5-N6-C7 176°", "energy_above_the_lowest_kj_per_mol": 0.95}
{"conformer": "3", "shape": "C1-S2-C3-C4 63°; C4-C5-N6-C7 -59°", "energy_above_the_lowest_kj_per_mol": 4.63}
{"conformer": "4", "shape": "C1-S2-C3-C4 -70°; C4-C5-N6-C7 -58°", "energy_above_the_lowest_kj_per_mol": 6.60}
{"conformer": "5", "shape": "C1-S2-C3-C4 -77°; C4-C5-N6-C7 -74°", "energy_above_the_lowest_kj_per_mol": 10.73}